# Bond lengths and angles (computed, isolated molecules, atoms numbered as in the SMILES, hydrogens last)

## CCOc1occc1C(=O)OC

{"bond": "C1-C2", "length_angstrom": 1.506}
{"bond": "C2-O3", "length_angstrom": 1.439}
{"bond": "O3-C4", "length_angstrom": 1.322}
{"bond": "C4:O5", "length_angstrom": 1.345}
{"bond": "O5:C6", "length_angstrom": 1.384}
{"bond": "C6:C7", "length_angstrom": 1.345}
{"bond": "C7:C8", "length_angstrom": 1.438}
{"bond": "C8-C9", "length_angstrom": 1.456}
{"bond": "C9=O10", "length_angstrom": 1.209}
{"bond": "C9-O11", "length_angstrom": 1.344}
{"bond": "O11-C12", "length_angstrom": 1.430}
{"bond": "C8:C4", "length_angstrom": 1.369}
{"bond": "C1-H13", "length_angstrom": 1.088}
{"bond": "C1-H14", "length_angstrom": 1.088}
{"bond": "C1-H15", "length_angstrom": 1.089}
{"bond": "C2-H16", "length_angstrom": 1.090}
{"bond": "C2-H17", "length_angstrom": 1.090}
{"bond": "C6-H18", "length_angstrom": 1.072}
{"bond": "C7-H19", "length_angstrom": 1.075}
{"bond": "C12-H20", "length_angstrom": 1.087}
{"bond": "C12-H21", "length_angstrom": 1.084}
{"bond": "C12-H22", "length_angstrom": 1.087}

{"angle": "C1-C2-O3", "value_degrees": 106.6}
{"angle": "C2-O3-C4", "value_degrees": 116.8}
{"angle": "O3-C4-O5", "value_degrees": 118.1}
{"angle": "O3-C4-C8", "value_degrees": 130.7}
{"angle": "O5-C4-C8", "value_degrees": 111.2}
{"angle": "C4-O5-C6", "value_degrees": 106.7}
{"angle": "O5-C6-C7", "value_degrees": 110.1}
{"angle": "C6-C7-C8", "value_degrees": 106.8}
{"angle": "C7-C8-C9", "value_degrees": 124.8}
{"angle": "C7-C8-C4", "value_degrees": 105.3}
{"angle": "C9-C8-C4", "value_degrees": 129.9}
{"angle": "C8-C9-O10", "value_degrees": 123.8}
{"angle": "C8-C9-O11", "value_degrees": 112.7}
{"angle": "O10-C9-O11", "value_degrees": 123.4}

## CCOc1occc1N(C)C

{"bond": "C1-C2", "length_angstrom": 1.510}
{"bond": "C2-O3", "length_angstrom": 1.443}
{"bond": "O3-C4", "length_angstrom": 1.340}
{"bond": "C4:O5", "length_angstrom": 1.358}
{"bond": "O5:C6", "length_angstrom": 1.360}
{"bond": "C6:C7", "length_angstrom": 1.355}
{"bond": "C7:C8", "length_angstrom": 1.438}
{"bond": "C8-N9", "length_angstrom": 1.409}
{"bond": "N9-C10", "length_angstrom": 1.449}
{"bond": "N9-C11", "length_angstrom": 1.457}
{"bond": "C8:C4", "length_angstrom": 1.363}
{"bond": "C1-H12", "length_angstrom": 1.089}
{"bond": "C1-H13", "length_angstrom": 1.090}
{"bond": "C1-H14", "length_angstrom": 1.088}
{"bond": "C2-H15", "length_angstrom": 1.091}
{"bond": "C2-H16", "length_angstrom": 1.087}
{"bond": "C6-H17", "length_angstrom": 1.073}
{"bond": "C7-H18", "length_angstrom": 1.075}
{"bond": "C10-H19", "length_angstrom": 1.099}
{"bond": "C10-H20", "length_angstrom": 1.088}
{"bond": "C10-H21", "length_angstrom": 1.088}
{"bond": "C11-H22", "length_angstrom": 1.089}
{"bond": "C11-H23", "length_angstrom": 1.098}
{"bond": "C11-H24", "length_angstrom": 1.087}

{"angle": "C1-C2-O3", "value_degrees": 111.6}
{"angle": "C2-O3-C4", "value_degrees": 113.1}
{"angle": "O3-C4-O5", "value_degrees": 116.2}
{"angle": "O3-C4-C8", "value_degrees": 132.6}
{"angle": "O5-C4-C8", "value_degrees": 111.2}
{"angle": "C4-O5-C6", "value_degrees": 106.5}
{"angle": "O5-C6-C7", "value_degrees": 110.8}
{"angle": "C6-C7-C8", "value_degrees": 106.3}
{"angle": "C7-C8-N9", "value_degrees": 129.0}
{"angle": "C7-C8-C4", "value_degrees": 105.2}
{"angle": "N9-C8-C4", "value_degrees": 125.8}
{"angle": "C8-N9-C10", "value_degrees": 113.5}
{"angle": "C8-N9-C11", "value_degrees": 112.9}
{"angle": "C10-N9-C11", "value_degrees": 111.5}

## CCOc1occc1S(=O)(=O)c1nnsn1

{"bond": "C1-C2", "length_angstrom": 1.505}
{"bond": "C2-O3", "length_angstrom": 1.444}
{"bond": "O3-C4", "length_angstrom": 1.313}
{"bond": "C4:O5", "length_angstrom": 1.339}
{"bond": "O5:C6", "length_angstrom": 1.387}
{"bond": "C6:C7", "length_angstrom": 1.345}
{"bond": "C7:C8", "length_angstrom": 1.439}
{"bond": "C8-S9", "length_angstrom": 1.714}
{"bond": "S9=O10", "length_angstrom": 1.422}
{"bond": "S9=O11", "length_angstrom": 1.427}
{"bond": "S9-C12", "length_angstrom": 1.789}
{"bond": "C12:N13", "length_angstrom": 1.368}
{"bond": "N13:N14", "length_angstrom": 1.293}
{"bond": "N14:S15", "length_angstrom": 1.659}
{"bond": "S15:N16", "length_angstrom": 1.617}
{"bond": "C8:C4", "length_angstrom": 1.370}
{"bond": "N16:C12", "length_angstrom": 1.313}
{"bond": "C1-H17", "length_angstrom": 1.088}
{"bond": "C1-H18", "length_angstrom": 1.089}
{"bond": "C1-H19", "length_angstrom": 1.087}
{"bond": "C2-H20", "length_angstrom": 1.089}
{"bond": "C2-H21", "length_angstrom": 1.089}
{"bond": "C6-H22", "length_angstrom": 1.072}
{"bond": "C7-H23", "length_angstrom": 1.075}

{"angle": "C1-C2-O3", "value_degrees": 106.5}
{"angle": "C2-O3-C4", "value_degrees": 117.2}
{"angle": "O3-C4-O5", "value_degrees": 119.3}
{"angle": "O3-C4-C8", "value_degrees": 130.0}
{"angle": "O5-C4-C8", "value_degrees": 110.6}
{"angle": "C4-O5-C6", "value_degrees": 106.9}
{"angle": "O5-C6-C7", "value_degrees": 110.3}
{"angle": "C6-C7-C8", "value_degrees": 106.1}
{"angle": "C7-C8-S9", "value_degrees": 126.8}
{"angle": "C7-C8-C4", "value_degrees": 106.0}
{"angle": "S9-C8-C4", "value_degrees": 127.2}
{"angle": "C8-S9-O10", "value_degrees": 110.4}
{"angle": "C8-S9-O11", "value_degrees": 107.7}
{"angle": "C8-S9-C12", "value_degrees": 102.8}

## CCOc1oncc1C(=O)O

{"bond": "C1-C2", "length_angstrom": 1.504}
{"bond": "C2-O3", "length_angstrom": 1.447}
{"bond": "O3-C4", "length_angstrom": 1.311}
{"bond": "C4:O5", "length_angstrom": 1.330}
{"bond": "O5:N6", "length_angstrom": 1.424}
{"bond": "N6:C7", "length_angstrom": 1.302}
{"bond": "C7:C8", "length_angstrom": 1.418}
{"bond": "C8-C9", "length_angstrom": 1.453}
{"bond": "C9=O10", "length_angstrom": 1.207}
{"bond": "C9-O11", "length_angstrom": 1.348}
{"bond": "C8:C4", "length_angstrom": 1.372}
{"bond": "C1-H12", "length_angstrom": 1.088}
{"bond": "C1-H13", "length_angstrom": 1.087}
{"bond": "C1-H14", "length_angstrom": 1.087}
{"bond": "C2-H15", "length_angstrom": 1.089}
{"bond": "C2-H16", "length_angstrom": 1.089}
{"bond": "C7-H17", "length_angstrom": 1.077}
{"bond": "O11-H18", "length_angstrom": 0.965}

{"angle": "C1-C2-O3", "value_degrees": 106.6}
{"angle": "C2-O3-C4", "value_degrees": 116.8}
{"angle": "O3-C4-O5", "value_degrees": 118.9}
{"angle": "O3-C4-C8", "value_degrees": 130.5}
{"angle": "O5-C4-C8", "value_degrees": 110.7}
{"angle": "C4-O5-N6", "value_degrees": 108.7}
{"angle": "O5-N6-C7", "value_degrees": 104.6}
{"angle": "N6-C7-C8", "value_degrees": 113.2}
{"angle": "C7-C8-C9", "value_degrees": 126.1}
{"angle": "C7-C8-C4", "value_degrees": 102.7}
{"angle": "C9-C8-C4", "value_degrees": 131.2}
{"angle": "C8-C9-O10", "value_degrees": 124.2}
{"angle": "C8-C9-O11", "value_degrees": 113.0}
{"angle": "O10-C9-O11", "value_degrees": 122.9}

## CCOc1onnc1C=O

{"bond": "C1-C2", "length_angstrom": 1.507}
{"bond": "C2-O3", "length_angstrom": 1.454}
{"bond": "O3-C4", "length_angstrom": 1.301}
{"bond": "C4:O5", "length_angstrom": 1.317}
{"bond": "O5:N6", "length_angstrom": 1.472}
{"bond": "N6:N7", "length_angstrom": 1.240}
{"bond": "N7:C8", "length_angstrom": 1.380}
{"bond": "C8-C9", "length_angstrom": 1.456}
{"bond": "C9=O10", "length_angstrom": 1.213}
{"bond": "C8:C4", "length_angstrom": 1.391}
{"bond": "C1-H11", "length_angstrom": 1.088}
{"bond": "C1-H12", "length_angstrom": 1.088}
{"bond": "C1-H13", "length_angstrom": 1.089}
{"bond": "C2-H14", "length_angstrom": 1.085}
{"bond": "C2-H15", "length_angstrom": 1.085}
{"bond": "C9-H16", "length_angstrom": 1.101}

{"angle": "C1-C2-O3", "value_degrees": 110.7}
{"angle": "C2-O3-C4", "value_degrees": 119.4}
{"angle": "O3-C4-O5", "value_degrees": 113.7}
{"angle": "O3-C4-C8", "value_degrees": 137.3}
{"angle": "O5-C4-C8", "value_degrees": 109.0}
{"angle": "C4-O5-N6", "value_degrees": 106.1}
{"angle": "O5-N6-N7", "value_degrees": 107.1}
{"angle": "N6-N7-C8", "value_degrees": 112.6}
{"angle": "N7-C8-C9", "value_degrees": 117.2}
{"angle": "N7-C8-C4", "value_degrees": 105.3}
{"angle": "C9-C8-C4", "value_degrees": 137.5}
{"angle": "C8-C9-O10", "value_degrees": 127.1}

## CCOc1sc(F)cc1C(=O)c1nccc2scnc12

{"bond": "C1-C2", "length_angstrom": 1.506}
{"bond": "C2-O3", "length_angstrom": 1.440}
{"bond": "O3-C4", "length_angstrom": 1.343}
{"bond": "C4:S5", "length_angstrom": 1.745}
{"bond": "S5:C6", "length_angstrom": 1.731}
{"bond": "C6-F7", "length_angstrom": 1.329}
{"bond": "C6:C8", "length_angstrom": 1.346}
{"bond": "C8:C9", "length_angstrom": 1.437}
{"bond": "C9-C10", "length_angstrom": 1.469}
{"bond": "C10=O11", "length_angstrom": 1.215}
{"bond": "C10-C12", "length_angstrom": 1.507}
{"bond": "C12:N13", "length_angstrom": 1.325}
{"bond": "N13:C14", "length_angstrom": 1.348}
{"bond": "C14:C15", "length_angstrom": 1.383}
{"bond": "C15:C16", "length_angstrom": 1.395}
{"bond": "C16:S17", "length_angstrom": 1.723}
{"bond": "S17:C18", "length_angstrom": 1.745}
{"bond": "C18:N19", "length_angstrom": 1.290}
{"bond": "N19:C20", "length_angstrom": 1.382}
{"bond": "C9:C4", "length_angstrom": 1.369}
{"bond": "C20:C12", "length_angstrom": 1.401}
{"bond": "C20:C16", "length_angstrom": 1.401}
{"bond": "C1-H21", "length_angstrom": 1.088}
{"bond": "C1-H22", "length_angstrom": 1.089}
{"bond": "C1-H23", "length_angstrom": 1.089}
{"bond": "C2-H24", "length_angstrom": 1.091}
{"bond": "C2-H25", "length_angstrom": 1.092}
{"bond": "C8-H26", "length_angstrom": 1.077}
{"bond": "C14-H27", "length_angstrom": 1.082}
{"bond": "C15-H28", "length_angstrom": 1.080}
{"bond": "C18-H29", "length_angstrom": 1.079}

{"angle": "C1-C2-O3", "value_degrees": 107.2}
{"angle": "C2-O3-C4", "value_degrees": 114.9}
{"angle": "O3-C4-S5", "value_degrees": 120.6}
{"angle": "O3-C4-C9", "value_degrees": 126.9}
{"angle": "S5-C4-C9", "value_degrees": 112.1}
{"angle": "C4-S5-C6", "value_degrees": 89.5}
{"angle": "S5-C6-F7", "value_degrees": 118.2}
{"angle": "S5-C6-C8", "value_degrees": 114.6}
{"angle": "F7-C6-C8", "value_degrees": 127.2}
{"angle": "C6-C8-C9", "value_degrees": 111.0}
{"angle": "C8-C9-C10", "value_degrees": 121.6}
{"angle": "C8-C9-C4", "value_degrees": 112.7}
{"angle": "C10-C9-C4", "value_degrees": 125.7}
{"angle": "C9-C10-O11", "value_degrees": 121.7}